Calculated conformers (gas phase, atoms numbered as in the SMILES, hydrogens last, ±0.4 kJ/mol)

COC(=O)[C@]1(F)CCSCC[C@H](C)O1

{"conformer": "1", "shape": "C1-O2-C3-O4 0°; O2-C3-C5-F6 -58°", "energy_above_the_lowest_kj_per_mol": 0.0}
{"conformer": "2", "shape": "C1-O2-C3-O4 1°; O2-C3-C5-F6 28°", "energy_above_the_lowest_kj_per_mol": 2.1}
{"conformer": "3", "shape": "C1-O2-C3-O4 -1°; O2-C3-C5-F6 -148°", "energy_above_the_lowest_kj_per_mol": 4.0}
{"conformer": "4", "shape": "C1-O2-C3-O4 0°; O2-C3-C5-F6 -74°", "energy_above_the_lowest_kj_per_mol": 13.5}
{"conformer": "5", "shape": "C1-O2-C3-O4 1°; O2-C3-C5-F6 -40°", "energy_above_the_lowest_kj_per_mol": 14.5}

COC(=O)[C@]1(F)CCSCC[C@@H](C)O1

{"conformer": "1", "shape": "C1-O2-C3-O4 -1°; O2-C3-C5-F6 -65°", "energy_above_the_lowest_kj_per_mol": 0.0}
{"conformer": "2", "shape": "C1-O2-C3-O4 2°; O2-C3-C5-F6 69°", "energy_above_the_lowest_kj_per_mol": 0.3}
{"conformer": "3", "shape": "C1-O2-C3-O4 0°; O2-C3-C5-F6 -70°", "energy_above_the_lowest_kj_per_mol": 3.9}
{"conformer": "4", "shape": "C1-O2-C3-O4 0°; O2-C3-C5-F6 -62°", "energy_above_the_lowest_kj_per_mol": 4.2}

C=C[C@H](C[C@@H](C=C)c1ccc([N+](=O)[O-])cc1)SC

{"conformer": "1", "shape": "C1-C2-C3-C4 -125°; C2-C3-C4-C5 177°; C3-C4-C5-C6 -179°; C4-C5-C6-C7 1°; C4-C5-C8-C9 -72°", "energy_above_the_lowest_kj_per_mol": 0.0}
{"conformer": "2", "shape": "C1-C2-C3-C4 11°; C2-C3-C4-C5 177°; C3-C4-C5-C6 179°; C4-C5-C6-C7 3°; C4-C5-C8-C9 -70°", "energy_above_the_lowest_kj_per_mol": 3.5}
{"conformer": "3", "shape": "C1-C2-C3-C4 -114°; C2-C3-C4-C5 178°; C3-C4-C5-C6 178°; C4-C5-C6-C7 3°; C4-C5-C8-C9 109°", "energy_above_the_lowest_kj_per_mol": 8.9}
{"conformer": "4", "shape": "C1-C2-C3-C4 -133°; C2-C3-C4-C5 70°; C3-C4-C5-C6 168°; C4-C5-C6-C7 -116°; C4-C5-C8-C9 126°", "energy_above_the_lowest_kj_per_mol": 10.1}
{"conformer": "5", "shape": "C1-C2-C3-C4 -119°; C2-C3-C4-C5 67°; C3-C4-C5-C6 67°; C4-C5-C6-C7 -117°; C4-C5-C8-C9 125°", "energy_above_the_lowest_kj_per_mol": 13.4}

O=C(O)c1cccc([C@H](CO)OC(F)(F)F)c1

{"conformer": "1", "shape": "O1-C2-O3-H18 0°; O1-C2-C4-C5 179°; C7-C8-C9-C10 -102°; C8-C9-C10-O11 176°; C9-C10-O11-H25 62°", "energy_above_the_lowest_kj_per_mol": 0.0}
{"conformer": "2", "shape": "O1-C2-O3-H18 0°; O1-C2-C4-C5 180°; C7-C8-C9-C10 92°; C8-C9-C10-O11 -57°; C9-C10-O11-H25 65°", "energy_above_the_lowest_kj_per_mol": 8.3}
{"conformer": "3", "shape": "O1-C2-O3-H18 0°; O1-C2-C4-C5 0°; C7-C8-C9-C10 -102°; C8-C9-C10-O11 169°; C9-C10-O11-H25 159°", "energy_above_the_lowest_kj_per_mol": 9.5}
{"conformer": "4", "shape": "O1-C2-O3-H18 0°; O1-C2-C4-C5 179°; C7-C8-C9-C10 -93°; C8-C9-C10-O11 63°; C9-C10-O11-H25 -176°", "energy_above_the_lowest_kj_per_mol": 9.8}
{"conformer": "5", "shape": "O1-C2-O3-H18 0°; O1-C2-C4-C5 178°; C7-C8-C9-C10 -103°; C8-C9-C10-O11 169°; C9-C10-O11-H25 153°", "energy_above_the_lowest_kj_per_mol": 9.8}